## Computed conformers (gas phase, atoms numbered as in the SMILES, hydrogens last, ±0.4 kJ/mol)

### O=C(O)N(C(=O)c1cscn1)[C@]12CCS[C@H]1C[C@H](C(F)(F)F)N2

conformer: shape | relative energy (kJ/mol)
1: O1-C2-O3-H24 3°; O1-C2-N4-C5 174°; C2-N4-C5-O6 -107°; N4-C5-C7-C8 -179°; C2-N4-C12-C13 66° | 0.0
2: O1-C2-O3-H24 -5°; O1-C2-N4-C5 -171°; C2-N4-C5-O6 124°; N4-C5-C7-C8 167°; C2-N4-C12-C13 -77°; hydrogen bond N23-H···O1 2.01 Å | 7.5
3: O1-C2-O3-H24 7°; O1-C2-N4-C5 -167°; C2-N4-C5-O6 -137°; N4-C5-C7-C8 -165°; C2-N4-C12-C13 -73° | 11.5
4: O1-C2-O3-H24 1°; O1-C2-N4-C5 3°; C2-N4-C5-O6 126°; N4-C5-C7-C8 165°; C2-N4-C12-C13 -72° | 16.5

### O=C(O)N(C(=O)c1cscn1)[C@]12CCS[C@H]1C[C@@H](C(F)(F)F)N2

1: O1-C2-O3-H24 180°; O1-C2-N4-C5 -156°; C2-N4-C5-O6 -33°; N4-C5-C7-C8 155°; C2-N4-C12-C13 155°; hydrogen bond O3-H···O6 1.65 Å; hydrogen bond N23-H···N11 2.20 Å | 0.0
2: O1-C2-O3-H24 6°; O1-C2-N4-C5 -176°; C2-N4-C5-O6 -131°; N4-C5-C7-C8 -167°; C2-N4-C12-C13 61°; hydrogen bond N23-H···O6 2.10 Å | 0.8
3: O1-C2-O3-H24 -4°; O1-C2-N4-C5 -175°; C2-N4-C5-O6 120°; N4-C5-C7-C8 170°; C2-N4-C12-C13 -75°; hydrogen bond N23-H···O1 2.03 Å | 1.0
4: O1-C2-O3-H24 -4°; O1-C2-N4-C5 -172°; C2-N4-C5-O6 119°; N4-C5-C7-C8 171°; C2-N4-C12-C13 166° | 5.2
5: O1-C2-O3-H24 -1°; O1-C2-N4-C5 -2°; C2-N4-C5-O6 123°; N4-C5-C7-C8 164°; C2-N4-C12-C13 -69° | 9.6

### O=C(O)N(C(=O)c1cscn1)[C@]12CCS[C@@H]1C[C@@H](C(F)(F)F)N2

1: O1-C2-O3-H24 4°; O1-C2-N4-C5 -178°; C2-N4-C5-O6 -112°; N4-C5-C7-C8 -174°; C2-N4-C12-C13 -73°; hydrogen bond N23-H···O1 2.23 Å | 0.0
2: O1-C2-O3-H24 0°; O1-C2-N4-C5 2°; C2-N4-C5-O6 -114°; N4-C5-C7-C8 -167°; C2-N4-C12-C13 -73° | 8.4
3: O1-C2-O3-H24 0°; O1-C2-N4-C5 179°; C2-N4-C5-O6 -103°; N4-C5-C7-C8 -3°; C2-N4-C12-C13 -79°; hydrogen bond N23-H···O1 2.17 Å | 18.9
4: O1-C2-O3-H24 5°; O1-C2-N4-C5 -171°; C2-N4-C5-O6 -119°; N4-C5-C7-C8 -173°; C2-N4-C12-C13 -67° | 24.9

### CC(=O)[C@H]1CCCS1

1: C1-C2-C4-C5 173° | 0.0
2: C1-C2-C4-C5 168° | 4.4
3: C1-C2-C4-C5 -76° | 7.0
4: C1-C2-C4-C5 -51° | 9.6

### N#Cc1ccc(CC(=S)OCC2CC2)cc1

1: C5-C6-C7-C8 -93°; C6-C7-C8-S9 99°; C7-C8-O10-C11 175°; C8-O10-C11-C12 -177°; O10-C11-C12-C13 80° | 0.0
2: C5-C6-C7-C8 86°; C6-C7-C8-S9 -104°; C7-C8-O10-C11 -175°; C8-O10-C11-C12 174°; O10-C11-C12-C13 -151° | 0.1
3: C5-C6-C7-C8 -87°; C6-C7-C8-S9 112°; C7-C8-O10-C11 176°; C8-O10-C11-C12 -172°; O10-C11-C12-C13 150° | 0.6
4: C5-C6-C7-C8 -86°; C6-C7-C8-S9 99°; C7-C8-O10-C11 176°; C8-O10-C11-C12 180°; O10-C11-C12-C13 -151° | 0.7
5: C5-C6-C7-C8 91°; C6-C7-C8-S9 -102°; C7-C8-O10-C11 -176°; C8-O10-C11-C12 178°; O10-C11-C12-C13 81° | 0.7

### CNC1(B(O)O)NCCCN1

1: C1-N2-C3-B4 -61°; N2-C3-B4-O5 152°; C3-B4-O5-H16 -5°; C3-B4-O6-H17 -177°; N2 on C3 axial; B4 on C3 equatorial; hydrogen bond O5-H···N7 2.22 Å | 0.0
2: C1-N2-C3-B4 -55°; N2-C3-B4-O5 91°; C3-B4-O5-H16 2°; C3-B4-O6-H17 176°; N2 on C3 axial; B4 on C3 equatorial; hydrogen bond O5-H···N11 2.24 Å | 4.5
3: C1-N2-C3-B4 -175°; N2-C3-B4-O5 -38°; C3-B4-O5-H16 6°; C3-B4-O6-H17 -5°; hydrogen bond O6-H···N7 2.16 Å | 19.0
4: C1-N2-C3-B4 62°; N2-C3-B4-O5 -138°; C3-B4-O5-H16 -174°; C3-B4-O6-H17 174°; N2 on C3 axial; B4 on C3 equatorial | 26.8
5: C1-N2-C3-B4 -178°; N2-C3-B4-O5 74°; C3-B4-O5-H16 -175°; C3-B4-O6-H17 175°; N2 on C3 equatorial; B4 on C3 axial | 28.9